Bond dissociation enthalpies of Cc1ccc2ccc(C(C)(C)C)cc2n1, calculated (isolated molecules, 298.15 K, machine-learned potential, ±0.6 kcal/mol)

| bond | radicals formed | bond dissociation enthalpy (kcal/mol) |
| --- | --- | --- |
| C-H | Cc1ccc2ccc(C(C)(C)C)[c]c2n1 + hydrogen atom ([H]) | 113.5 |
| C-H | Cc1ccc2[c]cc(C(C)(C)C)cc2n1 + hydrogen atom ([H]) | 112.4 |
| C-H | Cc1[c]cc2ccc(C(C)(C)C)cc2n1 + hydrogen atom ([H]) | 111.9 |
| C-H | Cc1c[c]c2ccc(C(C)(C)C)cc2n1 + hydrogen atom ([H]) | 111.4 |
| C-H | Cc1ccc2c[c]c(C(C)(C)C)cc2n1 + hydrogen atom ([H]) | 110.8 |
| C-H | [CH2]C(C)(C)c1ccc2ccc(C)nc2c1 + hydrogen atom ([H]) | 101.4 |
| C-C | Cc1ccc2cc[c]cc2n1 + tert-butyl radical (C[C](C)C) | 98.2 |
| C-C | methyl radical ([CH3]) + CC(C)(C)c1ccc2cc[c]nc2c1 | 98.2 |
| C-H | [CH2]c1ccc2ccc(C(C)(C)C)cc2n1 + hydrogen atom ([H]) | 89.9 |
| C-C | C[C](C)c1ccc2ccc(C)nc2c1 + methyl radical ([CH3]) | 74.7 |